Heats of reaction, calculated (gas phase, 298.15 K, machine-learned potential, ±0.04 eV)

{"reaction": "Cc1c(S)n[nH]c1P(C)C(C)[Si](C)(C)COC(F)(F)F + chlorine (ClCl) → Cc1c(S)n[nH]c1P(C)C(CCl)[Si](C)(C)COC(F)(F)F + hydrogen chloride (Cl)", "type": "chlorination of a saturated carbon", "reaction_enthalpy_ev": -1.236}
{"reaction": "Cc1c(S)n[nH]c1P(C)C(C)[Si](C)(C)COC(F)(F)F + methane (C) → ethane (CC) + Cc1c(S)n[nH]c1P(C)C[Si](C)(C)COC(F)(F)F", "type": "exchange of groups with methane", "reaction_enthalpy_ev": 0.105}
{"reaction": "Cc1c(S)n[nH]c1P(C)C(C)[Si](C)(C)COC(F)(F)F + chlorine (ClCl) → Cc1c(S)n[nH]c1P(CCl)C(C)[Si](C)(C)COC(F)(F)F + hydrogen chloride (Cl)", "type": "chlorination of a saturated carbon", "reaction_enthalpy_ev": -1.235}
{"reaction": "Cc1c([N+](=O)[O-])nnc(NCc2ncc[nH]2)c1NN + nitric acid (O[N+](=O)[O-]) → Cc1c([N+](=O)[O-])nnc(NCc2nc([N+](=O)[O-])c[nH]2)c1NN + water (O)", "type": "nitration of the aromatic ring with nitric acid", "reaction_enthalpy_ev": -1.284}
{"reaction": "Cc1c([N+](=O)[O-])nnc(NCc2ncc[nH]2)c1NN + chlorine (ClCl) → Cc1c([N+](=O)[O-])nnc(NC(Cl)c2ncc[nH]2)c1NN + hydrogen chloride (Cl)", "type": "chlorination of a saturated carbon", "reaction_enthalpy_ev": -1.154}
{"reaction": "Cc1c([N+](=O)[O-])nnc(NCc2ncc[nH]2)c1NN + chlorine (ClCl) → NNc1c(NCc2ncc[nH]2)nnc([N+](=O)[O-])c1CCl + hydrogen chloride (Cl)", "type": "chlorination of a saturated carbon", "reaction_enthalpy_ev": -0.999}
{"reaction": "Cc1c([N+](=O)[O-])nnc(NCc2ncc[nH]2)c1NN + chlorine (ClCl) → Cc1c([N+](=O)[O-])nnc(NCc2ncc(Cl)[nH]2)c1NN + hydrogen chloride (Cl)", "type": "chlorination of the aromatic ring", "reaction_enthalpy_ev": -1.131}
{"reaction": "Cc1c([N+](=O)[O-])nnc(NCc2ncc[nH]2)c1NN + 3 hydrogen ([H][H]) → Cc1c(N)nnc(NCc2ncc[nH]2)c1NN + 2 water (O)", "type": "reduction of the nitro group with hydrogen", "reaction_enthalpy_ev": -5.038}
{"reaction": "Cc1c([N+](=O)[O-])nnc(NCc2ncc[nH]2)c1NN + methane (C) → CNc1nnc([N+](=O)[O-])c(C)c1NN + Cc1ncc[nH]1", "type": "exchange of groups with methane", "reaction_enthalpy_ev": 0.340}
{"reaction": "Cc1c([N+](=O)[O-])nnc(NCc2ncc[nH]2)c1NN + nitric acid (O[N+](=O)[O-]) → Cc1c([N+](=O)[O-])nnc(NCc2ncc([N+](=O)[O-])[nH]2)c1NN + water (O)", "type": "nitration of the aromatic ring with nitric acid", "reaction_enthalpy_ev": -1.194}
{"reaction": "Cc1c([N+](=O)[O-])nnc(NCc2ncc[nH]2)c1NN + chlorine (ClCl) → Cc1c([N+](=O)[O-])nnc(NCc2nc(Cl)c[nH]2)c1NN + hydrogen chloride (Cl)", "type": "chlorination of the aromatic ring", "reaction_enthalpy_ev": -1.224}
{"reaction": "Cc1c[nH]c(B(O)O)n1 + nitric acid (O[N+](=O)[O-]) → Cc1nc(B(O)O)[nH]c1[N+](=O)[O-] + water (O)", "type": "nitration of the aromatic ring with nitric acid", "reaction_enthalpy_ev": -0.971}
{"reaction": "Cc1c[nH]c(B(O)O)n1 + chlorine (ClCl) → OB(O)c1nc(CCl)c[nH]1 + hydrogen chloride (Cl)", "type": "chlorination of a saturated carbon", "reaction_enthalpy_ev": -1.156}
{"reaction": "Cc1c[nH]c(B(O)O)n1 + chlorine (ClCl) → Cc1nc(B(O)O)[nH]c1Cl + hydrogen chloride (Cl)", "type": "chlorination of the aromatic ring", "reaction_enthalpy_ev": -1.158}
{"reaction": "Cc1c[nH]c(C(C)(C)C)c1 + chlorine (ClCl) → Cc1c[nH]c(C(C)(C)C)c1Cl + hydrogen chloride (Cl)", "type": "chlorination of the aromatic ring", "reaction_enthalpy_ev": -1.235}
{"reaction": "Cc1c[nH]c(C(C)(C)C)c1 + nitric acid (O[N+](=O)[O-]) → Cc1cc(C(C)(C)C)[nH]c1[N+](=O)[O-] + water (O)", "type": "nitration of the aromatic ring with nitric acid", "reaction_enthalpy_ev": -1.480}
{"reaction": "Cc1c[nH]c(C(C)(C)C)c1 + chlorine (ClCl) → Cc1c[nH]c(C(C)(C)CCl)c1 + hydrogen chloride (Cl)", "type": "chlorination of a saturated carbon", "reaction_enthalpy_ev": -1.270}
{"reaction": "Cc1c[nH]c(C(C)(C)C)c1 + methane (C) → ethane (CC) + Cc1c[nH]c(C(C)C)c1", "type": "exchange of groups with methane", "reaction_enthalpy_ev": 0.223}
{"reaction": "Cc1c[nH]c(C(C)(C)C)c1 + chlorine (ClCl) → CC(C)(C)c1cc(CCl)c[nH]1 + hydrogen chloride (Cl)", "type": "chlorination of a saturated carbon", "reaction_enthalpy_ev": -1.237}
{"reaction": "Cc1c[nH]c(C(C)(C)C)c1 + nitric acid (O[N+](=O)[O-]) → Cc1c[nH]c(C(C)(C)C)c1[N+](=O)[O-] + water (O)", "type": "nitration of the aromatic ring with nitric acid", "reaction_enthalpy_ev": -1.303}
{"reaction": "Cc1c[nH]c(C(C)(C)C)c1 + methane (C) → isobutane (CC(C)C) + Cc1c[nH]c(C)c1", "type": "exchange of groups with methane", "reaction_enthalpy_ev": 0.184}
{"reaction": "Cc1c[nH]c(C(C)(C)C)c1 + chlorine (ClCl) → Cc1cc(C(C)(C)C)[nH]c1Cl + hydrogen chloride (Cl)", "type": "chlorination of the aromatic ring", "reaction_enthalpy_ev": -1.231}